Conformers, calculated (isolated molecules, atoms numbered as in the SMILES, hydrogens last, ±0.1 kcal/mol)

C[C@@H](OC[C@H](F)[C@]1(S)NCCS1)S(N)(=O)=O:

conformer: shape | energy above the lowest (kcal/mol)
- 1: C1-C2-O3-C4 -142°; C2-O3-C4-C5 -176°; O3-C4-C5-F6 -139°; C4-C5-C7-S8 -59°; C5-C7-S8-H24 -46° | 0.00
- 2: C1-C2-O3-C4 -150°; C2-O3-C4-C5 -175°; O3-C4-C5-F6 -134°; C4-C5-C7-S8 178°; C5-C7-S8-H24 154° | 0.33
- 3: C1-C2-O3-C4 47°; C2-O3-C4-C5 149°; O3-C4-C5-F6 -71°; C4-C5-C7-S8 -71°; C5-C7-S8-H24 -61° | 0.36
- 4: C1-C2-O3-C4 -81°; C2-O3-C4-C5 -124°; O3-C4-C5-F6 -152°; C4-C5-C7-S8 64°; C5-C7-S8-H24 77°; hydrogen bond N9-H···O15 2.15 Å | 0.79
- 5: C1-C2-O3-C4 -148°; C2-O3-C4-C5 93°; O3-C4-C5-F6 -68°; C4-C5-C7-S8 57°; C5-C7-S8-H24 -60° | 1.46

CC(=O)[C@@H]1CCCC[C@@H](C[C@@H](N(C)C)n2cncn2)C1:

- 1: C1-C2-C4-C5 35°; C8-C9-C10-C11 175°; C9-C10-C11-N12 51°; C10-C11-N12-C13 -173°; C10-C11-N15-C16 129° | 0.00
- 2: C1-C2-C4-C5 -72°; C8-C9-C10-C11 -179°; C9-C10-C11-N12 143°; C10-C11-N12-C13 61°; C10-C11-N15-C16 146° | 0.37
- 3: C1-C2-C4-C5 84°; C8-C9-C10-C11 -165°; C9-C10-C11-N12 154°; C10-C11-N12-C13 -172°; C10-C11-N15-C16 137° | 0.83
- 4: C1-C2-C4-C5 58°; C8-C9-C10-C11 -180°; C9-C10-C11-N12 51°; C10-C11-N12-C13 60°; C10-C11-N15-C16 134° | 0.97
- 5: C1-C2-C4-C5 62°; C8-C9-C10-C11 -71°; C9-C10-C11-N12 -171°; C10-C11-N12-C13 -173°; C10-C11-N15-C16 -70° | 2.23

CC(=O)[C@@H]1CCCC[C@@H](C[C@H](N(C)C)n2cncn2)C1:

- 1: C1-C2-C4-C5 -156°; C8-C9-C10-C11 -163°; C9-C10-C11-N12 -164°; C10-C11-N12-C13 -59°; C10-C11-N15-C16 -135° | 0.00
- 2: C1-C2-C4-C5 -172°; C8-C9-C10-C11 -68°; C9-C10-C11-N12 -52°; C10-C11-N12-C13 -57°; C10-C11-N15-C16 -134° | 0.63
- 3: C1-C2-C4-C5 -156°; C8-C9-C10-C11 -168°; C9-C10-C11-N12 169°; C10-C11-N12-C13 172°; C10-C11-N15-C16 71° | 1.69
- 4: C1-C2-C4-C5 82°; C8-C9-C10-C11 177°; C9-C10-C11-N12 -83°; C10-C11-N12-C13 -72°; C10-C11-N15-C16 38° | 1.75
- 5: C1-C2-C4-C5 -143°; C8-C9-C10-C11 -142°; C9-C10-C11-N12 -63°; C10-C11-N12-C13 -71°; C10-C11-N15-C16 -138° | 2.32